One bond to hydrogen stretched or pressed, computed positions (bohr) and forces (hartree/bohr, ±0.00018). Atoms in the order of the SMILES, hydrogens last

molecule	bond	relaxed length (bohr)	length (bohr)	force on H, away from its neighbour (hartree/bohr)	energy above the relaxed shape (hartree)
N[C@@H]1CCC[C@@H]1OS(=O)(=O)O	N1–H12	1.916	2.490	-0.1029	0.0404

N[C@@H]1CCC[C@@H]1OS(=O)(=O)O

22
positions, forces
N 1.896 1.445 2.775 0.0883 -0.0100 -0.0110
C 0.627 1.798 0.337 0.0068 0.0013 -0.0018
C -2.231 2.063 0.584 -0.0007 0.0007 0.0023
C -3.239 1.503 -2.093 0.0001 -0.0001 -0.0005
C -1.011 0.278 -3.535 0.0000 -0.0011 -0.0001
C 0.911 -0.400 -1.515 0.0004 0.0003 -0.0002
O 0.047 -2.763 -0.441 -0.0001 0.0001 -0.0003
S 1.845 -4.277 1.418 0.0004 0.0008 0.0011
O 1.149 -6.838 1.225 -0.0002 -0.0004 -0.0001
O 4.369 -3.463 0.946 0.0003 -0.0007 -0.0003
O 0.968 -3.303 4.032 -0.0002 -0.0001 -0.0007
H 4.365 1.358 2.463 -0.1020 0.0064 0.0124
H 1.518 2.931 3.922 0.0061 0.0024 -0.0008
H 1.377 3.453 -0.660 -0.0006 -0.0002 -0.0002
H -2.782 3.921 1.279 0.0002 -0.0003 -0.0002
H -2.908 0.656 1.927 -0.0003 -0.0003 0.0002
H -3.856 3.222 -3.036 -0.0001 0.0001 0.0001
H -4.855 0.238 -2.011 0.0002 0.0000 0.0002
H -0.147 1.620 -4.834 0.0001 0.0003 -0.0002
H -1.549 -1.386 -4.612 0.0000 0.0003 0.0002
H 2.828 -0.667 -2.206 -0.0001 0.0003 0.0002
H 1.245 -1.409 3.965 0.0017 0.0002 -0.0002